# Electron affinities of radicals (computed, isolated molecules, 298.15 K, ±0.6 kcal/mol)

| radical | anion | electron affinity (kcal/mol) |
| --- | --- | --- |
| COC(C[NH])Cc1ccc(N)cc1 | COC(C[NH-])Cc1ccc(N)cc1 | 22.2 |
| COC(CN)Cc1ccc([NH])cc1 | COC(CN)Cc1ccc([NH-])cc1 | 39.6 |
| COCC(C[NH])C1CC1 | COCC(C[NH-])C1CC1 | 20.2 |
| COCC(C[NH])Cc1ccc(F)cc1 | COCC(C[NH-])Cc1ccc(F)cc1 | 27.4 |
| COCCC(C[NH])COC | COCCC(C[NH-])COC | 22.8 |
| COCCCC[NH] | COCCCC[NH-] | 18.3 |
| COc1ccc(C(CN)CC[O])cc1 | COc1ccc(C(CN)CC[O-])cc1 | 51.7 |
| COc1ccc(CC([CH]C(=O)O)CN)cc1 | COc1ccc(CC([CH-]C(=O)O)CN)cc1 | 45.4 |
| COc1ccc(CC(CN)CC([O])=O)cc1 | COc1ccc(CC(CN)CC(=O)[O-])cc1 | 85.4 |
| CP(C)C(C[NH])CC#N | CP(C)C(C[NH-])CC#N | 33.9 |
| CP(C)C([CH]C#N)CN | CP(C)C([CH-]C#N)CN | 41.0 |